Acidities of CC(=O)NCC=CC(=O)CCN, computed (isolated molecules, 298.15 K, machine-learned potential, ±0.5 kcal/mol)

ion formed: atom; deprotonation enthalpy (kcal/mol)
CC(=O)NCC=CC(=O)[CH-]CN: C; 344.7
CC(=O)[N-]CC=CC(=O)CCN: N; 351.7
[CH2-]C(=O)NCC=CC(=O)CCN: C; 369.4